Conformers, calculated (gas phase, atoms numbered as in the SMILES, hydrogens last, machine-learned potential, ±0.004 eV)

C=C[C@@H](C=O)[S@@](C)=O:

conformer: shape | ΔE (eV)
- 1: C1-C2-C3-C4 122°; C2-C3-C4-O5 -142°; C2-C3-S6-C7 179° | 0.000
- 2: C1-C2-C3-C4 134°; C2-C3-C4-O5 5°; C2-C3-S6-C7 72° | 0.015
- 3: C1-C2-C3-C4 -59°; C2-C3-C4-O5 -143°; C2-C3-S6-C7 173° | 0.017
- 4: C1-C2-C3-C4 -17°; C2-C3-C4-O5 114°; C2-C3-S6-C7 -58° | 0.039
- 5: C1-C2-C3-C4 147°; C2-C3-C4-O5 91°; C2-C3-S6-C7 -47° | 0.044

C=C[C@@H](C=O)[S@](C)=O:

- 1: C1-C2-C3-C4 159°; C2-C3-C4-O5 19°; C2-C3-S6-C7 -61° | 0.000
- 2: C1-C2-C3-C4 119°; C2-C3-C4-O5 -131°; C2-C3-S6-C7 64° | 0.055
- 3: C1-C2-C3-C4 -55°; C2-C3-C4-O5 -143°; C2-C3-S6-C7 56° | 0.085
- 4: C1-C2-C3-C4 -15°; C2-C3-C4-O5 28°; C2-C3-S6-C7 -73° | 0.088
- 5: C1-C2-C3-C4 23°; C2-C3-C4-O5 -143°; C2-C3-S6-C7 159° | 0.089

C=C[C@@H](C=O)[N+](=O)[O-]:

- 1: C1-C2-C3-C4 113°; C2-C3-C4-O5 -100°; C2-C3-N6-O7 119° | 0.000
- 2: C1-C2-C3-C4 -116°; C2-C3-C4-O5 -83°; C2-C3-N6-O7 -78° | 0.019
- 3: C1-C2-C3-C4 127°; C2-C3-C4-O5 -33°; C2-C3-N6-O7 113° | 0.022
- 4: C1-C2-C3-C4 35°; C2-C3-C4-O5 -94°; C2-C3-N6-O7 -54° | 0.050
- 5: C1-C2-C3-C4 25°; C2-C3-C4-O5 -90°; C2-C3-N6-O7 -67° | 0.052

C=C[C@@H](C=O)c1ccc(N)cc1:

- 1: C1-C2-C3-C4 -136°; C2-C3-C4-O5 3°; C2-C3-C6-C7 -72°; C8-C9-N10-H20 -157° | 0.000
- 2: C1-C2-C3-C4 18°; C2-C3-C4-O5 -116°; C2-C3-C6-C7 143°; C8-C9-N10-H20 26° | 0.016
- 3: C1-C2-C3-C4 122°; C2-C3-C4-O5 10°; C2-C3-C6-C7 -70°; C8-C9-N10-H20 26° | 0.018
- 4: C1-C2-C3-C4 125°; C2-C3-C4-O5 12°; C2-C3-C6-C7 -72°; C8-C9-N10-H20 -157° | 0.019
- 5: C1-C2-C3-C4 121°; C2-C3-C4-O5 -125°; C2-C3-C6-C7 -26°; C8-C9-N10-H20 -26° | 0.049

C=C[C@@H]([SiH3])C=O:

- 1: C1-C2-C3-Si4 92°; C2-C3-C5-O6 -20° | 0.000
- 2: C1-C2-C3-Si4 -91°; C2-C3-C5-O6 -134° | 0.060
- 3: C1-C2-C3-Si4 -130°; C2-C3-C5-O6 137° | 0.088

C=C/C=C/[C@@H](C=O)C(=C)C:

- 1: C1-C2-C3-C4 -180°; C3-C4-C5-C6 134°; C4-C5-C6-O7 15°; C4-C5-C8-C9 134° | 0.000
- 2: C1-C2-C3-C4 180°; C3-C4-C5-C6 18°; C4-C5-C6-O7 -130°; C4-C5-C8-C9 -28° | 0.007
- 3: C1-C2-C3-C4 -179°; C3-C4-C5-C6 122°; C4-C5-C6-O7 -133°; C4-C5-C8-C9 -11° | 0.007
- 4: C1-C2-C3-C4 -180°; C3-C4-C5-C6 120°; C4-C5-C6-O7 -121°; C4-C5-C8-C9 137° | 0.061
- 5: C1-C2-C3-C4 180°; C3-C4-C5-C6 -137°; C4-C5-C6-O7 -118°; C4-C5-C8-C9 108° | 0.073